Reaction thermochemistry, computed (isolated molecules, 298.15 K, ±1 kcal/mol)

reaction: heat of reaction (kcal/mol) | Gibbs energy of reaction (kcal/mol)
CC(=O)CNS(=O)(=O)c1cccc([N+](=O)[O-])c1 + O[N+](=O)[O-] (nitric acid) -> CC(=O)CNS(=O)(=O)c1cccc([N+](=O)[O-])c1[N+](=O)[O-] + O (water): -15.5 | -13.5
CC(=O)CNS(=O)(=O)c1cccc([N+](=O)[O-])c1 + CO (methanol) -> COC(C)(O)CNS(=O)(=O)c1cccc([N+](=O)[O-])c1: -8.6 | 4.8
CC(=O)CNS(=O)(=O)c1cccc([N+](=O)[O-])c1 + O (water) -> CC(O)(O)CNS(=O)(=O)c1cccc([N+](=O)[O-])c1: -6.5 | 5.4
CC(=O)CNS(=O)(=O)c1cccc([N+](=O)[O-])c1 + C (methane) -> CC=O (acetaldehyde) + CCNS(=O)(=O)c1cccc([N+](=O)[O-])c1: 10.7 | 7.7
CC(=O)NCNS(=O)(=O)c1cccc(C(=O)O)c1 + O[N+](=O)[O-] (nitric acid) -> CC(=O)NCNS(=O)(=O)c1cccc(C(=O)O)c1[N+](=O)[O-] + O (water): -19.0 | -16.8
CC(=O)NCNS(=O)(=O)c1cccc(C(=O)O)c1 + O (water) -> CC(=O)O (acetic acid) + NCNS(=O)(=O)c1cccc(C(=O)O)c1: 8.8 | 5.9
CC(=O)NCNS(=O)(=O)c1cccc(C(=O)O)c1 + C (methane) -> CC (ethane) + O=CNCNS(=O)(=O)c1cccc(C(=O)O)c1: 10.7 | 9.8
CC(=O)NCNS(=O)(=O)c1cccc(C(=O)O)c1 + ClCl (chlorine) -> CC(=O)NC(Cl)NS(=O)(=O)c1cccc(C(=O)O)c1 + Cl (hydrogen chloride): -24.0 | -24.2
CC(=O)NCNS(=O)(=O)c1cccc(C(C)=O)c1 + ClCl (chlorine) -> CC(=O)c1cccc(S(=O)(=O)NCNC(=O)CCl)c1 + Cl (hydrogen chloride): -24.9 | -23.5
CC(=O)NCNS(=O)(=O)c1cccc(C(C)=O)c1 + ClCl (chlorine) -> CC(=O)NCNS(=O)(=O)c1cc(C(C)=O)ccc1Cl + Cl (hydrogen chloride): -26.3 | -24.6
CC(=O)NCNS(=O)(=O)c1cccc(C(C)=O)c1 + NO (hydroxylamine) -> CC(=O)NCNS(=O)(=O)c1cccc(C(C)=NO)c1 + O (water): -12.4 | -9.8
CC(=O)NCNS(=O)(=O)c1cccc(C(C)=O)c1 + CO (methanol) -> COC(C)(O)c1cccc(S(=O)(=O)NCNC(C)=O)c1: -7.5 | 6.5
CC(=O)NCNS(=O)(=O)c1cccc(C)c1 + ClCl (chlorine) -> Cc1cccc(S(=O)(=O)NCNC(=O)CCl)c1 + Cl (hydrogen chloride): -28.2 | -26.2
CC(=O)NCNS(=O)(=O)c1cccc(C)c1 + C (methane) -> CC (ethane) + Cc1cccc(S(=O)(=O)NCNC=O)c1: 8.9 | 8.8
CC(=O)NCNS(=O)(=O)c1cccc(C)c1 + O[N+](=O)[O-] (nitric acid) -> CC(=O)NCNS(=O)(=O)c1cc(C)cc([N+](=O)[O-])c1 + O (water): -29.2 | -26.9
CC(=O)NCNS(=O)(=O)c1cccc(C)c1 + ClCl (chlorine) -> CC(=O)NCNS(=O)(=O)c1cc(C)cc(Cl)c1 + Cl (hydrogen chloride): -27.1 | -26.5
CC(=O)NCNS(=O)(=O)c1cccc(C2CC2)c1 + O[N+](=O)[O-] (nitric acid) -> CC(=O)NCNS(=O)(=O)c1cccc(C2CC2)c1[N+](=O)[O-] + O (water): -24.1 | -22.2
CC(=O)NCNS(=O)(=O)c1cccc(C2CC2)c1 + [H][H] (hydrogen) -> CC(=O)NCNS(=O)(=O)c1cccc(C(C)C)c1: -37.0 | -29.1
CC(=O)NCNS(=O)(=O)c1cccc(C2CC2)c1 + O (water) -> CC(=O)O (acetic acid) + NCNS(=O)(=O)c1cccc(C2CC2)c1: 9.0 | 6.2
CC(=O)NCNS(=O)(=O)c1cccc(C2CC2)c1 + ClCl (chlorine) -> CC(=O)NCNS(=O)(=O)c1cccc(C2(Cl)CC2)c1 + Cl (hydrogen chloride): -26.1 | -26.0
CC(=O)NCNS(=O)(=O)c1cccc(C=O)c1 + O[N+](=O)[O-] (nitric acid) -> CC(=O)NCNS(=O)(=O)c1cc(C=O)cc([N+](=O)[O-])c1 + O (water): -24.2 | -23.1
CC(=O)NCNS(=O)(=O)c1cccc(C=O)c1 + CO (methanol) -> COC(O)c1cccc(S(=O)(=O)NCNC(C)=O)c1: -8.1 | 4.4
CC(=O)NCNS(=O)(=O)c1cccc(C=O)c1 + NO (hydroxylamine) -> CC(=O)NCNS(=O)(=O)c1cccc(C=NO)c1 + O (water): -10.3 | -9.5
CC(=O)NCNS(=O)(=O)c1cccc(C=O)c1 + C#N (hydrogen cyanide) -> CC(=O)NCNS(=O)(=O)c1cccc(C(O)C#N)c1: -6.9 | 3.7
CC(=O)NCNS(=O)(=O)c1cccc(CN)c1 + O[N+](=O)[O-] (nitric acid) -> CC(=O)NCNS(=O)(=O)c1cc(CN)cc([N+](=O)[O-])c1 + O (water): -25.5 | -25.0
CC(=O)NCNS(=O)(=O)c1cccc(CN)c1 + O (water) -> CC(=O)O (acetic acid) + NCNS(=O)(=O)c1cccc(CN)c1: 9.8 | 6.4
CC(=O)NCNS(=O)(=O)c1cccc(CN)c1 + ClCl (chlorine) -> CC(=O)NC(Cl)NS(=O)(=O)c1cccc(CN)c1 + Cl (hydrogen chloride): -24.9 | -25.2
CC(=O)NCNS(=O)(=O)c1cccc(CN)c1 + ClCl (chlorine) -> NCc1cccc(S(=O)(=O)NCNC(=O)CCl)c1 + Cl (hydrogen chloride): -25.4 | -24.7
CC(=O)NCNS(=O)(=O)c1cccc(N(C)C)c1 + O[N+](=O)[O-] (nitric acid) -> CC(=O)NCNS(=O)(=O)c1cc(N(C)C)cc([N+](=O)[O-])c1 + O (water): -27.6 | -27.0
CC(=O)NCNS(=O)(=O)c1cccc(N(C)C)c1 + ClCl (chlorine) -> CC(=O)NC(Cl)NS(=O)(=O)c1cccc(N(C)C)c1 + Cl (hydrogen chloride): -25.0 | -24.7
CC(=O)NCNS(=O)(=O)c1cccc(N(C)C)c1 + ClCl (chlorine) -> CC(=O)NCNS(=O)(=O)c1cc(N(C)C)ccc1Cl + Cl (hydrogen chloride): -23.0 | -23.4
CC(=O)NCNS(=O)(=O)c1cccc(N(C)C)c1 + O (water) -> CC(=O)O (acetic acid) + CN(C)c1cccc(S(=O)(=O)NCN)c1: 8.4 | 5.7
CC(=O)NCNS(=O)(=O)c1cccc(N)c1 + C (methane) -> CC (ethane) + Nc1cccc(S(=O)(=O)NCNC=O)c1: 11.0 | 10.2
CC(=O)NCNS(=O)(=O)c1cccc(N)c1 + ClCl (chlorine) -> CC(=O)NCNS(=O)(=O)c1cccc(N)c1Cl + Cl (hydrogen chloride): -25.3 | -24.8
CC(=O)NCNS(=O)(=O)c1cccc(N)c1 + O (water) -> CC(=O)O (acetic acid) + NCNS(=O)(=O)c1cccc(N)c1: 7.6 | 5.5
CC(=O)NCNS(=O)(=O)c1cccc(N)c1 + ClCl (chlorine) -> CC(=O)NCNS(=O)(=O)c1ccc(Cl)c(N)c1 + Cl (hydrogen chloride): -28.5 | -28.1
CC(=O)NCNS(=O)(=O)c1cccc(O)c1 + O[N+](=O)[O-] (nitric acid) -> CC(=O)NCNS(=O)(=O)c1cc(O)cc([N+](=O)[O-])c1 + O (water): -27.7 | -26.0
CC(=O)NCNS(=O)(=O)c1cccc(O)c1 + ClCl (chlorine) -> CC(=O)NCNS(=O)(=O)c1cc(O)ccc1Cl + Cl (hydrogen chloride): -26.1 | -25.4
CC(=O)NCNS(=O)(=O)c1cccc(O)c1 + C (methane) -> CC (ethane) + O=CNCNS(=O)(=O)c1cccc(O)c1: 10.5 | 9.9
CC(=O)NCNS(=O)(=O)c1cccc(O)c1 + ClCl (chlorine) -> CC(=O)NC(Cl)NS(=O)(=O)c1cccc(O)c1 + Cl (hydrogen chloride): -26.8 | -25.9
CC(=O)NCNS(=O)(=O)c1cccc([N+](=O)[O-])c1 + ClCl (chlorine) -> CC(=O)NCNS(=O)(=O)c1cc(Cl)cc([N+](=O)[O-])c1 + Cl (hydrogen chloride): -28.0 | -27.3
CC(=O)NCNS(=O)(=O)c1cccc([N+](=O)[O-])c1 + 3 [H][H] (hydrogen) -> CC(=O)NCNS(=O)(=O)c1cccc(N)c1 + 2 O (water): -113.1 | -110.3
CC(=O)NCNS(=O)(=O)c1cccc([N+](=O)[O-])c1 + ClCl (chlorine) -> O=C(CCl)NCNS(=O)(=O)c1cccc([N+](=O)[O-])c1 + Cl (hydrogen chloride): -28.0 | -26.6
CC(=O)NCNS(=O)(=O)c1cccc([N+](=O)[O-])c1 + O[N+](=O)[O-] (nitric acid) -> CC(=O)NCNS(=O)(=O)c1cccc([N+](=O)[O-])c1[N+](=O)[O-] + O (water): -15.5 | -13.9
CC(=O)NCNS(=O)(=O)c1ccccc1 + ClCl (chlorine) -> O=C(CCl)NCNS(=O)(=O)c1ccccc1 + Cl (hydrogen chloride): -24.3 | -23.1
CC(=O)NCNS(=O)(=O)c1ccccc1 + O[N+](=O)[O-] (nitric acid) -> CC(=O)NCNS(=O)(=O)c1ccc([N+](=O)[O-])cc1 + O (water): -28.5 | -26.8
CC(=O)NCNS(=O)(=O)c1ccccc1 + ClCl (chlorine) -> CC(=O)NC(Cl)NS(=O)(=O)c1ccccc1 + Cl (hydrogen chloride): -27.4 | -26.2
CC(=O)NCNS(=O)(=O)c1ccccc1 + ClCl (chlorine) -> CC(=O)NCNS(=O)(=O)c1ccccc1Cl + Cl (hydrogen chloride): -25.9 | -24.3